## Heats of reaction (computed, gas phase, 298.15 K, machine-learned potential, ±0.9 kcal/mol)

reaction,type,reaction enthalpy (kcal/mol),Gibbs energy of reaction (kcal/mol)
CC(C)(C)c1cccc(C(=O)OCO)c1 + O[N+](=O)[O-] (nitric acid) → CC(C)(C)c1cc(C(=O)OCO)ccc1[N+](=O)[O-] + O (water),nitration of the aromatic ring with nitric acid,-22.8,-21.2
CC(C)(C)c1cccc(C(=O)OCO)c1 + ClCl (chlorine) → CC(C)(C)c1cccc(C(=O)OC(O)Cl)c1 + Cl (hydrogen chloride),chlorination of a saturated carbon,-29.9,-28.9
CC(C)(C)c1cccc(C(=O)OCO)c1 + O[N+](=O)[O-] (nitric acid) → CC(C)(C)c1ccc([N+](=O)[O-])c(C(=O)OCO)c1 + O (water),nitration of the aromatic ring with nitric acid,-24.0,-22.5
CC(C)(C)c1cccc(C(=O)OCO)c1 → CC(C)(C)c1cccc(C(=O)OC=O)c1 + [H][H] (hydrogen),loss of hydrogen from the alcohol,14.5,5.0